# Acidities, computed (gas phase, 298.15 K, ±0.5 kcal/mol)

## CC(=O)NCC1CCC1

ion formed	atom	deprotonation enthalpy (kcal/mol)
CC(=O)[N-]CC1CCC1	N	358.9
[CH2-]C(=O)NCC1CCC1	C	376.4

## C#CCCC(C#N)SC

ion formed	atom	deprotonation enthalpy (kcal/mol)
C#CCC[C-](C#N)SC	C	355.3
[C-]#CCCC(C#N)SC	C	367.6